## Isomers of C9H15N (calculated, gas phase, 298.15 K, machine-learned potential, ±0.2 kcal/mol)

| isomer | ΔH relative to the lowest isomer listed (kcal/mol) |
| --- | --- |
| C=CCC(=C)/C=C/N(C)C | 0.0 |
| C=CCC(=C)/C=C\N(C)C | 6.5 |